A distorted molecule, calculated positions (Å) and forces (eV/Å, ±0.009). Atoms in the order of the SMILES, hydrogens last

# O=N[C@@H](Br)CC1CC1

Energy above the relaxed shape: 0.346 eV

atom x y z Fx Fy Fz
O1 1.805 0.742 -2.158 -0.203 0.304 -0.267
N2 0.756 0.159 -2.072 0.728 0.095 0.289
C3 0.808 -1.070 -1.261 -1.467 -1.063 -0.223
Br4 2.525 -1.591 -0.596 0.195 0.157 0.201
C5 -0.316 -0.981 -0.169 2.269 -0.604 -0.198
C6 -0.031 0.098 0.834 1.805 -2.482 -0.225
C7 -0.417 1.468 0.524 1.993 2.732 0.771
C8 -1.154 0.686 1.517 -3.140 0.218 2.208
H9 0.556 -1.864 -2.002 -0.004 0.515 0.540
H10 -0.396 -1.977 0.279 -0.009 0.259 0.059
H11 -1.201 -0.776 -0.692 -1.420 0.318 -0.743
H12 0.879 -0.116 1.415 -0.444 0.441 -0.278
H13 0.258 2.297 0.895 -0.944 -1.102 -0.527
H14 -0.872 1.672 -0.397 -0.519 0.192 -1.103
H15 -2.193 0.366 1.227 1.257 0.250 0.415
H16 -1.057 0.955 2.588 -0.098 -0.227 -0.918